**Heats of reaction, computed (gas phase, 298.15 K, ±0.4 to 0.9 kcal/mol)**

| reaction | type | ΔH (kcal/mol) |
| --- | --- | --- |
| c1ccc(CC2CCOCC2)cc1 + ClCl ⇌ Clc1ccccc1CC1CCOCC1 + Cl | chlorination of the aromatic ring | -30.2 |
| c1ccc(CC2CCOCC2)cc1 + C ⇌ CC1CCOCC1 + Cc1ccccc1 | exchange of groups with methane | 5.4 |
| c1ccc(CC2CCOCC2)cc1 + ClCl ⇌ ClC(c1ccccc1)C1CCOCC1 + Cl | chlorination of a saturated carbon | -30.0 |
| c1ccc(CC2CCOCC2)cc1 + ClCl ⇌ ClC1COCCC1Cc1ccccc1 + Cl | chlorination of a saturated carbon | -31.0 |
| Fc1cc(-c2ccccc2)[nH]n1 + O[N+](=O)[O-] ⇌ O=[N+]([O-])c1c(F)n[nH]c1-c1ccccc1 + O | nitration of the aromatic ring with nitric acid | -22.6 |
| Fc1cc(-c2ccccc2)[nH]n1 + ClCl ⇌ Fc1cc(-c2ccccc2Cl)[nH]n1 + Cl | chlorination of the aromatic ring | -27.9 |
| Fc1cc(-c2ccccc2)[nH]n1 + ClCl ⇌ Fc1cc(-c2cccc(Cl)c2)[nH]n1 + Cl | chlorination of the aromatic ring | -28.9 |
| Fc1cc(-c2ccccc2)[nH]n1 + O[N+](=O)[O-] ⇌ O=[N+]([O-])c1cccc(-c2cc(F)n[nH]2)c1 + O | nitration of the aromatic ring with nitric acid | -29.3 |
| C=CC=C(C=O)c1ccco1 + C ⇌ C=CC=C(C)c1ccco1 + C=O | exchange of groups with methane | 11.4 |
| C=CC=C(C=O)c1ccco1 + O ⇌ CC(O)C=C(C=O)c1ccco1 | addition of water to the C=C bond | -6.9 |
| C=CC=C(C=O)c1ccco1 + NO ⇌ C=CC=C(C=NO)c1ccco1 + O | oxime formation | -11.8 |
| C=CC=C(C=O)c1ccco1 + CN ⇌ C=CC=C(C=NC)c1ccco1 + O | imine formation with methylamine | -4.1 |
| FC(F)(F)c1ccc(Cl)cn1 + O[N+](=O)[O-] ⇌ O=[N+]([O-])c1cc(Cl)cnc1C(F)(F)F + O | nitration of the aromatic ring with nitric acid | -18.3 |
| FC(F)(F)c1ccc(Cl)cn1 + ClCl ⇌ FC(F)(F)c1ccc(Cl)c(Cl)n1 + Cl | chlorination of the aromatic ring | -27.9 |
| FC(F)(F)c1ccc(Cl)cn1 + ClCl ⇌ FC(F)(F)c1cc(Cl)c(Cl)cn1 + Cl | chlorination of the aromatic ring | -26.7 |
| CN(CO)C(=O)CCCl + C ⇌ CCC(=O)N(C)CO + CCl | exchange of groups with methane | 4.1 |
| CN(CO)C(=O)CCCl ⇌ C=CC(=O)N(C)CO + Cl | loss of hydrogen chloride | 15.2 |
| CN(CO)C(=O)CCCl ⇌ CN(C=O)C(=O)CCCl + [H][H] | loss of hydrogen from the alcohol | 9.2 |
| CN(CO)C(=O)CCCl + O ⇌ CN(CO)C(=O)CCO + Cl | exchange of chlorine for hydroxyl | 3.3 |
| Fc1ccc(CC=S)cc1 + ClCl ⇌ Fc1ccc(CC=S)c(Cl)c1 + Cl | chlorination of the aromatic ring | -29.0 |
| Fc1ccc(CC=S)cc1 + O[N+](=O)[O-] ⇌ O=[N+]([O-])c1cc(CC=S)ccc1F + O | nitration of the aromatic ring with nitric acid | -22.9 |
| Fc1ccc(CC=S)cc1 + ClCl ⇌ Fc1ccc(C(Cl)C=S)cc1 + Cl | chlorination of a saturated carbon | -27.6 |
| Fc1ccc(CC=S)cc1 + O[N+](=O)[O-] ⇌ O=[N+]([O-])c1cc(F)ccc1CC=S + O | nitration of the aromatic ring with nitric acid | -26.8 |
| CC(C)CCC(C)CO + ClCl ⇌ CC(C)CCC(C)(Cl)CO + Cl | chlorination of a saturated carbon | -35.2 |
| CC(C)CCC(C)CO ⇌ C=C(C)CCC(C)C + O | loss of water | 5.5 |
| CC(C)CCC(C)CO + ClCl ⇌ CC(C)CCC(CO)CCl + Cl | chlorination of a saturated carbon | -29.8 |
| CC(C)CCC(C)CO + C ⇌ CC(C)CCC(C)C + CO | exchange of groups with methane | 5.3 |
| CC(C)(C)c1cnccc1S + ClCl ⇌ CC(C)(C)c1cnc(Cl)cc1S + Cl | chlorination of the aromatic ring | -30.9 |
| CC(C)(C)c1cnccc1S + O[N+](=O)[O-] ⇌ CC(C)(C)c1cncc([N+](=O)[O-])c1S + O | nitration of the aromatic ring with nitric acid | -24.4 |
| CC(C)(C)c1cnccc1S + C ⇌ CC + CC(C)c1cnccc1S | exchange of groups with methane | 1.7 |
| CC(C)(C)c1cnccc1S + ClCl ⇌ CC(C)(CCl)c1cnccc1S + Cl | chlorination of a saturated carbon | -28.4 |
| FC(Cl)Br + Cl ⇌ FC(Cl)Cl + Br | exchange of bromine for chlorine | 0.4 |
| FC(Cl)Br + ClCl ⇌ FC(Cl)(Cl)Br + Cl | chlorination of a saturated carbon | -22.9 |
| FC(Cl)Br + N ⇌ NC(F)Cl + Br | exchange of bromine for amino | -9.2 |
| FC(Cl)Br + O ⇌ OC(F)Br + Cl | exchange of chlorine for hydroxyl | -7.8 |
| CC(=O)ONCOC(F)(F)F + ClCl ⇌ O=C(CCl)ONCOC(F)(F)F + Cl | chlorination of a saturated carbon | -19.8 |
| CC(=O)ONCOC(F)(F)F + ClCl ⇌ CC(=O)ONC(Cl)OC(F)(F)F + Cl | chlorination of a saturated carbon | -26.5 |
| CC(=O)ONCOC(F)(F)F + C ⇌ CC + O=CONCOC(F)(F)F | exchange of groups with methane | 11.0 |
| O=P(O)(O)OC1CCCC(C(F)(F)F)C1 + ClCl ⇌ O=P(O)(O)OC1CCC(Cl)C(C(F)(F)F)C1 + Cl | chlorination of a saturated carbon | -28.8 |
| O=P(O)(O)OC1CCCC(C(F)(F)F)C1 + ClCl ⇌ O=P(O)(O)OC1CCCC(C(F)(F)F)C1Cl + Cl | chlorination of a saturated carbon | -27.3 |
| O=P(O)(O)OC1CCCC(C(F)(F)F)C1 + O ⇌ O=P(O)(O)O + OC1CCCC(C(F)(F)F)C1 | hydrolysis of the phosphate | 3.2 |
| O=P(O)(O)OC1CCCC(C(F)(F)F)C1 + C ⇌ CC1CCCC(OP(=O)(O)O)C1 + FC(F)F | exchange of groups with methane | 8.9 |